# Calculated conformers (isolated molecules, atoms numbered as in the SMILES, hydrogens last, machine-learned potential, ±0.004 eV)

## C=C[C@H](CF)C[C@H](C=C)c1ccccc1

conformer: shape | relative energy (eV)
- 1: C1-C2-C3-C4 -114°; C2-C3-C4-F5 179°; C2-C3-C6-C7 -66°; C3-C6-C7-C8 -65°; C6-C7-C8-C9 118° | 0.000
- 2: C1-C2-C3-C4 -117°; C2-C3-C4-F5 -63°; C2-C3-C6-C7 -63°; C3-C6-C7-C8 -63°; C6-C7-C8-C9 118° | 0.015
- 3: C1-C2-C3-C4 -122°; C2-C3-C4-F5 -67°; C2-C3-C6-C7 -179°; C3-C6-C7-C8 178°; C6-C7-C8-C9 -1° | 0.023
- 4: C1-C2-C3-C4 10°; C2-C3-C4-F5 -72°; C2-C3-C6-C7 -176°; C3-C6-C7-C8 177°; C6-C7-C8-C9 113° | 0.048
- 5: C1-C2-C3-C4 116°; C2-C3-C4-F5 166°; C2-C3-C6-C7 -168°; C3-C6-C7-C8 -178°; C6-C7-C8-C9 -2° | 0.051

## C=C[C@H](CF)C[C@@H](C=C)c1ccccc1

- 1: C1-C2-C3-C4 -115°; C2-C3-C4-F5 179°; C2-C3-C6-C7 -64°; C3-C6-C7-C8 179°; C6-C7-C8-C9 -115° | 0.000
- 2: C1-C2-C3-C4 17°; C2-C3-C4-F5 174°; C2-C3-C6-C7 -59°; C3-C6-C7-C8 -178°; C6-C7-C8-C9 2° | 0.081
- 3: C1-C2-C3-C4 -120°; C2-C3-C4-F5 -69°; C2-C3-C6-C7 -180°; C3-C6-C7-C8 65°; C6-C7-C8-C9 15° | 0.089
- 4: C1-C2-C3-C4 -113°; C2-C3-C4-F5 176°; C2-C3-C6-C7 -164°; C3-C6-C7-C8 62°; C6-C7-C8-C9 -114° | 0.096
- 5: C1-C2-C3-C4 -121°; C2-C3-C4-F5 -178°; C2-C3-C6-C7 76°; C3-C6-C7-C8 175°; C6-C7-C8-C9 -113° | 0.103

## C=C[C@H](CF)C[C@H](C=C)c1cccs1

- 1: C1-C2-C3-C4 -121°; C2-C3-C4-F5 -68°; C2-C3-C6-C7 179°; C3-C6-C7-C8 178°; C6-C7-C8-C9 114° | 0.000
- 2: C1-C2-C3-C4 -118°; C2-C3-C4-F5 -63°; C2-C3-C6-C7 -64°; C3-C6-C7-C8 -64°; C6-C7-C8-C9 118° | 0.002
- 3: C1-C2-C3-C4 -123°; C2-C3-C4-F5 -67°; C2-C3-C6-C7 -176°; C3-C6-C7-C8 179°; C6-C7-C8-C9 -1° | 0.032
- 4: C1-C2-C3-C4 116°; C2-C3-C4-F5 166°; C2-C3-C6-C7 -169°; C3-C6-C7-C8 -179°; C6-C7-C8-C9 -1° | 0.040
- 5: C1-C2-C3-C4 10°; C2-C3-C4-F5 -73°; C2-C3-C6-C7 -175°; C3-C6-C7-C8 -176°; C6-C7-C8-C9 -125° | 0.041

## C=C[C@H](CF)C[C@@H](C=C)c1cccs1

- 1: C1-C2-C3-C4 -117°; C2-C3-C4-F5 179°; C2-C3-C6-C7 -65°; C3-C6-C7-C8 176°; C6-C7-C8-C9 -117° | 0.000
- 2: C1-C2-C3-C4 106°; C2-C3-C4-F5 171°; C2-C3-C6-C7 -68°; C3-C6-C7-C8 177°; C6-C7-C8-C9 -117° | 0.050
- 3: C1-C2-C3-C4 -120°; C2-C3-C4-F5 -69°; C2-C3-C6-C7 179°; C3-C6-C7-C8 58°; C6-C7-C8-C9 -121° | 0.055
- 4: C1-C2-C3-C4 18°; C2-C3-C4-F5 174°; C2-C3-C6-C7 -59°; C3-C6-C7-C8 -180°; C6-C7-C8-C9 1° | 0.074
- 5: C1-C2-C3-C4 -121°; C2-C3-C4-F5 60°; C2-C3-C6-C7 -177°; C3-C6-C7-C8 57°; C6-C7-C8-C9 -120° | 0.095

## C=C[C@H](CN)C[C@@H](C=C)C(C)=O

- 1: C1-C2-C3-C4 -127°; C2-C3-C4-N5 169°; C3-C4-N5-H19 166°; C2-C3-C6-C7 -73°; C3-C6-C7-C8 175° | 0.000
- 2: C1-C2-C3-C4 -111°; C2-C3-C4-N5 61°; C3-C4-N5-H19 64°; C2-C3-C6-C7 -176°; C3-C6-C7-C8 57° | 0.002
- 3: C1-C2-C3-C4 -119°; C2-C3-C4-N5 66°; C3-C4-N5-H19 -176°; C2-C3-C6-C7 -64°; C3-C6-C7-C8 180° | 0.017
- 4: C1-C2-C3-C4 -113°; C2-C3-C4-N5 63°; C3-C4-N5-H19 -179°; C2-C3-C6-C7 -174°; C3-C6-C7-C8 62° | 0.057
- 5: C1-C2-C3-C4 -119°; C2-C3-C4-N5 -62°; C3-C4-N5-H19 -58°; C2-C3-C6-C7 -65°; C3-C6-C7-C8 177° | 0.071

## C=C[C@@H](CC#N)C[C@H](C=C)CN

- 1: C1-C2-C3-C4 -6°; C2-C3-C4-C5 -64°; C2-C3-C7-C8 174°; C3-C7-C8-C9 -51°; C7-C8-C9-C10 126° | 0.000
- 2: C1-C2-C3-C4 -104°; C2-C3-C4-C5 68°; C2-C3-C7-C8 63°; C3-C7-C8-C9 174°; C7-C8-C9-C10 124° | 0.008
- 3: C1-C2-C3-C4 112°; C2-C3-C4-C5 -64°; C2-C3-C7-C8 59°; C3-C7-C8-C9 -176°; C7-C8-C9-C10 -134° | 0.017
- 4: C1-C2-C3-C4 -4°; C2-C3-C4-C5 -68°; C2-C3-C7-C8 -58°; C3-C7-C8-C9 -73°; C7-C8-C9-C10 133° | 0.020
- 5: C1-C2-C3-C4 -102°; C2-C3-C4-C5 68°; C2-C3-C7-C8 63°; C3-C7-C8-C9 -178°; C7-C8-C9-C10 -7° | 0.031